Bond dissociation enthalpies of CSc1nc(C(C)=O)cs1, calculated (gas phase, 298.15 K, ±0.5 kcal/mol):

bond  radicals formed              bond dissociation enthalpy (kcal/mol)
C-S   [CH3] + CC(=O)c1csc([S])n1   68.5
C-S   C[S] + CC(=O)c1cs[c]n1       87.4
C-C   CSc1nc([C]=O)cs1 + [CH3]     87.9
C-H   [CH2]Sc1nc(C(C)=O)cs1 + [H]  95.6
C-H   [CH2]C(=O)c1csc(SC)n1 + [H]  95.8
C-C   CSc1n[c]cs1 + C[C]=O         100.9
C-H   CSc1nc(C(C)=O)[c]s1 + [H]    120.0